Reaction enthalpies from bond strengths (computed, gas phase, 298.15 K, bond dissociation enthalpies in kJ/mol, machine-learned potential, ±3 kJ/mol)

NCc1cccc(S(=O)(=O)NCBr)c1 + C -> CS(=O)(=O)NCBr + NCc1ccccc1; broken S-C in NCc1cccc(S(=O)(=O)NCBr)c1 363.2, C-H in C 438.0; formed S-C in CS(=O)(=O)NCBr 317.4, C-H in NCc1ccccc1 470.5; ΔH 801.2 - 787.9 = 13.3 kJ/mol

NCc1cccc(S(=O)(=O)NCCO)c1 + ClCl -> Cl + NCc1cccc(S(=O)(=O)NCC(O)Cl)c1; broken H-C in NCc1cccc(S(=O)(=O)NCCO)c1 399.2, Cl-Cl in ClCl 242.0; formed H-Cl in Cl 431.1, C-Cl in NCc1cccc(S(=O)(=O)NCC(O)Cl)c1 371.1; ΔH 641.2 - 802.2 = -161.0 kJ/mol